**Proton affinities of N=CC=COc1ccccc1 (computed, gas phase, 298.15 K, machine-learned potential, ±0.5 kcal/mol)**

| ion formed | atom | proton affinity (kcal/mol) |
| --- | --- | --- |
| [NH2+]=CC=COc1ccccc1 | N | 232.8 |
| N=CC=C[OH+]c1ccccc1 | O | 179.9 |